Bonds broken and formed (calculated, isolated molecules, 298.15 K, bond dissociation enthalpies in kcal/mol, ±0.5 kcal/mol)

N=CCc1ccccc1 + water (O) -> N=CCO + benzene (c1ccccc1)
Broken: C-C in N=CCc1ccccc1 92.3, O-H in water (O) 118.6
Formed: C-O in N=CCO 85.9, C-H in benzene (c1ccccc1) 112.6
ΔH = 210.9 - 198.5 = 12.4 kcal/mol

C=COCC(=C)CC#N + methane (C) -> C=C(C)CC#N + methyl vinyl ether (C=COC)
Broken: C-C in C=COCC(=C)CC#N 99.4, C-H in methane (C) 104.7
Formed: C-C in C=C(C)CC#N 101.8, C-H in methyl vinyl ether (C=COC) 98.5
ΔH = 204.1 - 200.3 = 3.8 kcal/mol

CCc1ccc(O)nn1 + hydrogen chloride (Cl) -> chloromethane (CCl) + Cc1ccc(O)nn1
Broken: C-C in CCc1ccc(O)nn1 79.4, Cl-H in hydrogen chloride (Cl) 103.0
Formed: C-Cl in chloromethane (CCl) 83.6, C-H in Cc1ccc(O)nn1 91.6
ΔH = 182.4 - 175.2 = 7.2 kcal/mol

C#Cc1cscc1CN + methane (C) -> C#Cc1cscc1CC + ammonia (N)
Broken: C-N in C#Cc1cscc1CN 74.3, C-H in methane (C) 104.7
Formed: C-C in C#Cc1cscc1CC 78.2, N-H in ammonia (N) 107.2
ΔH = 179.0 - 185.4 = -6.4 kcal/mol